Distorted molecules, calculated positions (Å), relaxed positions (Å), forces (eV/Å, ±0.009) and work on the way back, half of force times distance (eV). Atoms in the order of the SMILES, hydrogens last

C#C/C=C/C=C/S(C)(=O)=O

18
positions, relaxed positions, forces, work
C -0.569 -1.885 4.659 -0.544 -1.861 4.699 2.553 2.171 -11.845 -0.179
C -0.264 -1.647 3.414 -0.219 -1.665 3.553 -2.347 -2.726 10.557 0.705
C 0.245 -1.464 2.194 0.177 -1.471 2.202 -1.011 4.145 -1.820 0.013
C 0.017 -0.151 1.708 -0.046 -0.332 1.519 4.964 -8.166 -6.098 1.159
C 0.533 -0.237 0.117 0.372 -0.180 0.143 -22.449 24.146 23.389 2.799
C 0.140 1.021 -0.554 0.179 0.935 -0.572 3.541 -7.388 -0.065 0.387
S 0.700 1.142 -2.202 0.788 1.048 -2.211 -5.003 -16.727 1.195 0.561
C -0.701 1.109 -3.222 -0.679 1.086 -3.192 0.932 -1.492 -3.334 -0.023
O 1.200 2.306 -2.456 1.436 2.319 -2.347 7.281 12.872 -2.220 0.822
O 1.328 -0.260 -2.468 1.490 -0.165 -2.516 -1.119 4.983 0.857 0.125
H -0.726 -2.058 5.591 -0.830 -2.027 5.708 -1.098 -0.909 5.303 0.353
H 0.643 -2.299 1.665 0.685 -2.294 1.715 0.450 -0.022 -0.594 -0.005
H -0.504 0.550 2.214 -0.549 0.496 2.001 -1.359 2.460 0.967 -0.139
H 0.955 -0.573 -0.406 0.878 -1.013 -0.334 19.321 -17.550 -21.443 2.345
H -0.400 1.698 -0.090 -0.293 1.829 -0.185 -2.443 3.525 1.814 0.014
H -1.186 0.166 -3.066 -1.214 0.150 -3.071 -0.451 -0.436 -0.196 0.010
H -0.299 1.172 -4.387 -0.344 1.210 -4.220 -0.878 -0.223 3.151 0.279
H -1.350 1.910 -3.059 -1.286 1.936 -2.893 -0.884 1.338 0.380 0.021

Sum of the work: 9.248 eV. Energy above the relaxed shape: 9.291 eV

C/C=C/C=C\C=C\CC

23
positions, relaxed positions, forces, work
C -0.889 2.913 -3.190 -0.887 2.962 -3.290 1.282 2.662 -5.197 0.326
C -1.579 2.232 -2.225 -1.624 2.265 -2.195 -5.140 0.253 2.402 0.156
C -1.103 1.315 -1.435 -1.090 1.343 -1.382 0.186 -2.053 1.974 0.025
C -1.890 0.634 -0.382 -1.841 0.688 -0.330 4.478 -1.483 0.637 0.086
C -1.328 -0.277 0.525 -1.376 -0.252 0.520 -3.250 0.991 -0.830 0.092
C 0.001 -0.799 0.520 -0.032 -0.794 0.548 -1.195 -0.283 0.978 0.033
C 0.340 -1.731 1.422 0.363 -1.725 1.429 2.786 0.474 -0.976 0.030
C 1.773 -2.258 1.495 1.741 -2.297 1.507 -2.165 -1.783 0.712 0.074
C 2.420 -2.016 2.830 2.406 -2.006 2.852 1.140 1.901 0.507 0.007
H -0.858 3.999 -3.202 -0.886 4.043 -3.136 -0.130 0.317 0.918 0.039
H -1.321 2.799 -4.205 -1.358 2.780 -4.258 -0.334 -0.355 0.324 0.001
H 0.098 2.606 -3.390 0.147 2.623 -3.344 1.442 -0.578 0.387 0.039
H -2.690 2.513 -2.067 -2.667 2.532 -2.056 1.749 -0.415 -0.328 0.014
H -0.066 1.058 -1.556 -0.048 1.074 -1.519 0.328 -0.243 0.067 0.002
H -2.819 1.009 -0.196 -2.876 0.996 -0.229 -2.585 0.670 0.303 0.064
H -2.075 -0.701 1.278 -2.062 -0.650 1.260 1.298 0.604 -0.911 0.032
H 0.670 -0.372 -0.183 0.687 -0.431 -0.177 0.817 -0.011 -0.432 0.006
H -0.315 -2.101 2.153 -0.355 -2.088 2.160 -1.080 -0.320 0.724 0.022
H 1.657 -3.371 1.339 1.694 -3.379 1.362 0.515 0.943 -0.005 0.006
H 2.320 -1.840 0.701 2.348 -1.895 0.695 0.841 0.376 -0.993 0.004
H 3.405 -2.465 2.948 3.393 -2.463 2.909 0.122 -0.068 -0.415 0.007
H 2.571 -0.903 3.030 2.516 -0.932 3.001 -0.290 -1.316 -0.328 0.032
H 1.875 -2.398 3.662 1.805 -2.397 3.673 -0.817 -0.283 0.481 0.031

Sum of the work: 1.130 eV. Energy above the relaxed shape: 1.121 eV

C[S@@](=O)/C=C/OC[SiH3]

18
positions, relaxed positions, forces, work
C 3.211 -0.611 1.059 3.202 -0.674 1.033 -3.083 -3.276 -0.030 0.117
S 2.065 0.417 1.959 2.056 0.390 1.920 -2.604 -4.462 -0.471 0.081
O 2.379 1.735 1.622 2.463 1.782 1.620 1.864 5.685 -0.589 0.212
C 0.609 0.116 0.863 0.635 0.030 0.929 2.902 -9.431 5.119 0.612
C 0.051 1.060 0.291 0.091 1.039 0.242 -0.504 4.371 -2.142 -0.003
O -0.989 1.020 -0.484 -1.015 0.999 -0.525 -2.802 -0.396 -2.046 0.083
C -1.709 -0.283 -0.650 -1.673 -0.265 -0.624 -0.261 1.681 0.786 0.021
Si -3.261 -0.016 -1.814 -3.175 -0.057 -1.739 1.791 -3.271 2.583 0.241
H 4.112 -0.576 1.541 4.165 -0.592 1.532 2.374 0.241 1.012 0.056
H 2.824 -1.717 1.115 2.844 -1.701 1.072 0.638 1.895 0.127 0.019
H 3.228 -0.390 0.028 3.266 -0.318 0.007 0.185 0.714 -1.027 0.040
H 0.231 -1.026 0.959 0.240 -0.973 0.992 0.751 2.868 -0.427 0.072
H 0.616 1.984 0.346 0.541 2.021 0.266 -0.606 0.599 -0.186 0.041
H -2.009 -0.558 0.379 -1.972 -0.607 0.373 -0.057 -0.168 -0.515 0.005
H -1.020 -1.030 -1.015 -0.982 -1.010 -1.031 0.264 -0.210 -0.218 0.005
H -3.844 -1.397 -1.867 -3.843 -1.370 -1.828 -0.034 0.405 -0.048 0.005
H -2.758 0.286 -3.030 -2.747 0.375 -3.080 0.767 1.035 -2.737 0.119
H -4.097 0.836 -1.150 -4.095 0.934 -1.156 -1.584 1.721 0.810 0.080

Sum of the work: 1.805 eV. Energy above the relaxed shape: 1.790 eV

OB(O)CSSCC(F)F

17
positions, relaxed positions, forces, work
O 0.860 2.801 -2.691 0.871 2.684 -2.721 5.056 -3.180 -1.971 0.243
B 0.889 1.448 -2.126 0.765 1.487 -2.092 -7.085 6.576 0.943 0.584
O 1.695 0.520 -2.237 1.716 0.537 -2.313 5.423 -1.482 -2.598 0.143
C -0.459 1.277 -1.203 -0.447 1.289 -1.090 1.255 -2.069 0.968 0.050
S -0.978 -0.609 -1.027 -0.912 -0.458 -0.986 -0.320 1.850 0.260 0.134
S -2.193 -0.537 0.683 -2.015 -0.575 0.720 1.649 -0.369 0.100 0.156
C -0.872 -0.802 1.983 -0.731 -0.736 1.985 1.291 2.979 -0.099 0.189
C -0.204 -2.142 1.897 -0.096 -2.102 1.989 1.517 0.103 2.684 0.207
F -0.912 -3.089 2.513 -0.977 -3.026 2.441 -2.090 -0.923 -1.243 0.084
F 0.876 -2.198 2.755 0.959 -2.099 2.849 1.362 1.526 0.390 0.150
H 1.787 2.804 -3.318 1.658 2.733 -3.269 -3.784 0.397 2.463 0.290
H 1.595 -0.290 -1.831 1.551 -0.280 -1.836 -0.580 -2.373 1.341 -0.002
H -0.152 1.480 -0.168 -0.114 1.615 -0.101 0.069 0.077 -0.083 0.004
H -1.321 1.873 -1.357 -1.309 1.890 -1.369 -0.714 0.342 -0.656 0.003
H -0.030 0.098 1.951 0.032 0.025 1.835 -1.965 -2.392 -0.448 0.052
H -1.291 -0.615 2.990 -1.213 -0.569 2.948 -0.170 -0.575 -0.561 -0.008
H 0.310 -2.403 1.005 0.261 -2.417 1.010 -0.912 -0.486 -1.494 0.022

Sum of the work: 2.301 eV. Energy above the relaxed shape: 2.412 eV

C=C(C)C[SiH2]N(C)C

23
positions, relaxed positions, forces, work
C 1.403 0.118 -1.570 1.520 0.112 -1.636 8.771 3.030 -2.993 0.603
C 0.201 -0.113 -1.885 0.217 -0.177 -1.715 4.042 -9.602 10.535 1.235
C -0.680 0.625 -2.380 -0.730 0.671 -2.512 3.258 7.266 -7.506 0.581
C -0.309 -1.254 -0.861 -0.389 -1.333 -0.975 -2.953 1.324 -3.669 0.275
Si -1.178 -0.696 0.704 -1.214 -0.806 0.633 -6.991 -7.337 -7.565 0.798
N -0.234 -0.044 1.625 -0.206 0.063 1.705 1.801 12.057 3.610 0.815
C -0.046 1.674 1.630 -0.033 1.499 1.608 3.347 -5.704 -3.146 0.555
C 0.862 -0.352 2.145 0.883 -0.594 2.396 2.657 -8.609 10.718 2.415
H 1.959 0.900 -2.308 1.936 0.967 -2.148 -1.239 -0.913 1.781 0.126
H 2.273 -0.456 -1.145 2.198 -0.508 -1.062 -1.854 0.004 0.149 0.076
H -1.321 1.155 -2.008 -1.518 1.080 -1.876 -7.029 4.937 5.364 0.861
H -1.019 0.253 -3.170 -1.223 0.072 -3.280 -3.878 -3.628 -6.513 1.082
H -0.051 1.452 -2.957 -0.212 1.498 -2.995 -0.948 -0.731 0.900 0.042
H -1.025 -1.726 -1.584 -1.132 -1.845 -1.593 -0.200 -0.283 1.025 0.023
H 0.408 -1.990 -0.749 0.381 -2.066 -0.721 1.735 -1.261 0.633 0.033
H -2.443 -0.055 0.290 -2.365 0.071 0.327 0.144 0.529 0.314 0.045
H -1.512 -2.045 1.317 -1.658 -2.043 1.313 -0.149 0.457 -0.087 0.012
H 0.861 1.710 0.989 0.881 1.767 1.066 -0.065 0.353 0.991 0.048
H 0.108 1.817 2.607 0.023 1.941 2.607 -0.188 1.424 3.387 0.096
H -0.729 1.897 0.963 -0.879 1.946 1.088 -4.240 2.403 -1.930 0.256
H 0.816 -1.739 2.362 0.691 -1.663 2.477 0.037 3.115 -0.545 0.085
H 1.804 -0.408 1.802 1.842 -0.456 1.882 3.204 1.176 -1.767 -0.038
H 0.833 -0.163 3.525 0.988 -0.195 3.409 0.736 -0.008 -3.688 0.271

Sum of the work: 10.295 eV. Energy above the relaxed shape: 10.714 eV

C[S@@](=O)[SiH2]OCC#N

15
positions, relaxed positions, forces, work
C 2.545 0.967 -0.367 2.545 0.997 -0.390 0.635 1.314 -1.619 0.038
S 1.665 -0.563 -0.178 1.659 -0.561 -0.176 0.179 -0.161 -0.790 -0.001
O 1.221 -0.634 1.239 1.226 -0.647 1.271 -0.340 -0.200 1.095 0.018
Si -0.223 0.091 -1.075 -0.242 0.075 -1.069 -0.785 -0.571 0.812 0.014
O -1.338 -1.056 -0.614 -1.328 -1.053 -0.618 0.763 0.334 -0.411 0.005
C -1.795 -1.260 0.709 -1.807 -1.233 0.705 -1.564 1.425 -0.931 0.030
C -2.760 -0.169 1.053 -2.747 -0.163 1.070 0.455 -0.351 0.070 0.002
N -3.467 0.702 1.328 -3.478 0.691 1.341 -0.101 0.048 -0.027 0.000
H 1.973 1.830 0.023 1.962 1.814 0.028 0.211 -0.531 -0.073 0.003
H 2.747 1.142 -1.487 2.736 1.148 -1.453 -0.287 -0.328 1.536 0.027
H 3.516 0.905 0.140 3.486 0.898 0.144 -0.350 -0.117 -0.068 0.006
H -0.190 0.069 -2.525 -0.189 0.070 -2.537 -0.028 0.091 -0.332 0.002
H -0.504 1.389 -0.413 -0.511 1.395 -0.476 0.074 -0.126 -0.211 0.006
H -1.011 -1.230 1.403 -0.984 -1.246 1.420 1.176 -0.165 1.005 0.026
H -2.351 -2.173 0.753 -2.331 -2.185 0.737 -0.038 -0.659 -0.058 0.004

Sum of the work: 0.180 eV. Energy above the relaxed shape: 0.182 eV